# Tautomers (computed, gas phase, 298.15 K, ±2 kJ/mol)

| tautomer A | tautomer B | ΔH (A to B) (kJ/mol) | ΔG (A to B) (kJ/mol) |
| --- | --- | --- | --- |
| COC(=O)C(O)OCS(C)(=O)=O | COC(O)C(=O)OCS(C)(=O)=O | 14.4 | 14.4 |
| COC(O)=C(O)OCS(C)(=O)=O | COC(O)C(=O)OCS(C)(=O)=O | -117.5 | -116.7 |